# Calculated geometry (isolated molecules, Å, at the energy minimum)

20
C6H10N2OS
H -2.83 2.01 0.93
C 0.44 -0.03 -0.54
N 0.30 -1.39 -0.76
H 2.35 -1.94 -0.84
H 1.21 -3.03 -1.65
H 2.26 0.76 -1.62
H -2.75 3.28 2.18
C -0.10 1.89 0.14
O 1.02 2.10 -0.58
C -2.20 2.49 1.67
H -0.44 -3.15 0.05
C 1.38 0.83 -1.01
S -0.81 3.30 0.87
C -0.15 -2.16 0.39
H -1.01 -1.67 0.83
N -0.50 0.66 0.21
C 1.43 -1.99 -1.44
H 1.60 -1.47 -2.38
H -1.85 1.76 2.38
H 0.63 -2.26 1.15
SMILES: CSc1nc(N(C)C)co1

13
C4H5NO2S
C 0.41 0.64 -0.13
O 1.16 1.33 0.75
C 0.21 -0.41 1.69
O -0.21 -1.36 2.54
H 1.55 1.01 2.79
N -0.18 -0.41 0.37
H -0.78 -1.95 2.04
C 1.03 0.64 1.94
C -0.73 -0.01 -2.45
H -0.28 -0.99 -2.35
H -1.69 0.01 -1.94
S 0.36 1.25 -1.75
H -0.85 0.26 -3.49
SMILES: CSc1nc(O)co1

14
C5H5NO3
O -2.19 2.23 -0.47
H -1.91 1.87 0.39
O -1.59 1.84 -2.59
C -0.54 0.61 -0.86
C 0.96 -0.90 -0.83
H 1.49 -0.44 2.36
H 0.24 -1.68 2.26
H 1.67 -1.58 -1.28
O 0.24 -0.11 -1.68
N -0.38 0.36 0.40
H 1.83 -1.97 1.55
C -1.48 1.61 -1.42
C 1.07 -1.22 1.72
C 0.59 -0.63 0.44
SMILES: Cc1coc(C(=O)O)n1

20
C7H11NO
H -1.59 -2.33 -2.07
C -0.82 -1.32 -0.33
C 1.52 1.35 0.02
H 0.25 2.94 2.56
C -0.12 -0.05 0.02
C 0.41 3.13 1.50
C -1.03 -1.43 -1.84
H -0.61 -3.44 -0.00
H 0.08 -2.45 1.29
C -0.06 -2.53 0.21
H 0.92 -2.60 -0.26
H -1.58 -0.57 -2.23
H 1.32 3.72 1.39
H -0.07 -1.48 -2.35
H 2.50 1.69 -0.25
N -0.54 0.93 0.75
O 1.14 0.12 -0.47
H -1.79 -1.25 0.16
H -0.43 3.72 1.14
C 0.51 1.85 0.76
SMILES: Cc1coc(C(C)C)n1